**Bond lengths and angles (computed, isolated molecules, atoms numbered as in the SMILES, hydrogens last)**

CC(C)[C@@H](CCOc1csc(P(C)C)n1)Nc1cnsc1:

| bond | length (Å) |
| --- | --- |
| C1-C2 | 1.524 |
| C2-C3 | 1.526 |
| C2-C4 | 1.533 |
| C4-C5 | 1.531 |
| C5-C6 | 1.520 |
| C6-O7 | 1.434 |
| O7-C8 | 1.348 |
| C8:C9 | 1.372 |
| C9:S10 | 1.705 |
| S10:C11 | 1.716 |
| C11-P12 | 1.829 |
| P12-C13 | 1.837 |
| P12-C14 | 1.835 |
| C11:N15 | 1.315 |
| C4-N16 | 1.462 |
| N16-C17 | 1.395 |
| C17:C18 | 1.428 |
| C18:N19 | 1.320 |
| N19:S20 | 1.640 |
| S20:C21 | 1.700 |
| N15:C8 | 1.360 |
| C21:C17 | 1.376 |

| angle | value (degrees) |
| --- | --- |
| C1-C2-C3 | 110.5 |
| C1-C2-C4 | 110.7 |
| C3-C2-C4 | 113.2 |
| C2-C4-C5 | 114.2 |
| C2-C4-N16 | 110.1 |
| C5-C4-N16 | 111.5 |
| C4-C5-C6 | 114.2 |
| C5-C6-O7 | 112.4 |
| C6-O7-C8 | 116.1 |
| O7-C8-C9 | 122.4 |
| O7-C8-N15 | 121.4 |
| C9-C8-N15 | 116.3 |
| C8-C9-S10 | 108.7 |
| C9-S10-C11 | 90.5 |

CC(C)[C@@](CO)(Oc1nc(NN)ns1)C(N)=O:

| bond | length (Å) |
| --- | --- |
| C1-C2 | 1.525 |
| C2-C3 | 1.526 |
| C2-C4 | 1.543 |
| C4-C5 | 1.535 |
| C5-O6 | 1.429 |
| C4-O7 | 1.438 |
| O7-C8 | 1.327 |
| C8:N9 | 1.299 |
| N9:C10 | 1.374 |
| C10-N11 | 1.374 |
| N11-N12 | 1.410 |
| C10:N13 | 1.310 |
| N13:S14 | 1.665 |
| C4-C15 | 1.541 |
| C15-N16 | 1.352 |
| C15=O17 | 1.213 |
| S14:C8 | 1.722 |

| angle | value (degrees) |
| --- | --- |
| C1-C2-C3 | 110.6 |
| C1-C2-C4 | 111.7 |
| C3-C2-C4 | 111.6 |
| C2-C4-C5 | 111.9 |
| C2-C4-O7 | 105.1 |
| C2-C4-C15 | 109.1 |
| C5-C4-O7 | 108.5 |
| C5-C4-C15 | 113.2 |
| O7-C4-C15 | 108.6 |
| C4-C5-O6 | 108.5 |
| C4-O7-C8 | 119.6 |
| O7-C8-N9 | 127.2 |
| O7-C8-S14 | 119.4 |
| N9-C8-S14 | 113.4 |